Electron affinities of radicals, computed (gas phase, 298.15 K, from a machine-learned potential, ±0.5 kcal/mol):

{"radical": "C1[N]C2CCC3CCSCCC32CO1", "anion": "C1[N-]C2CCC3CCSCCC32CO1", "electron_affinity_kcal_per_mol": 35.5}
{"radical": "O=C([CH]Br)OC[N+](=O)[O-]", "anion": "O=C([CH-]Br)OC[N+](=O)[O-]", "electron_affinity_kcal_per_mol": 61.5}